Conformers, calculated (gas phase, atoms numbered as in the SMILES, hydrogens last, ±0.1 kcal/mol):

C[Si](C)(C)COC(=O)Oc1n[nH]c(O)n1:

conformer	shape	ΔE (kcal/mol)
1	C1-Si2-C5-O6 178°; Si2-C5-O6-C7 -92°; C5-O6-C7-O8 -2°; O6-C7-O9-C10 -174°; C7-O9-C10-N11 -105°	0.00
2	C1-Si2-C5-O6 -61°; Si2-C5-O6-C7 -174°; C5-O6-C7-O8 0°; O6-C7-O9-C10 179°; C7-O9-C10-N11 100°	0.00
3	C1-Si2-C5-O6 57°; Si2-C5-O6-C7 -94°; C5-O6-C7-O8 -3°; O6-C7-O9-C10 176°; C7-O9-C10-N11 102°	0.06
4	C1-Si2-C5-O6 178°; Si2-C5-O6-C7 -96°; C5-O6-C7-O8 -9°; O6-C7-O9-C10 -8°; C7-O9-C10-N11 -85°	1.47

C[Si](C)(C)COC(=O)c1cc(C(=O)CC=O)cc2onnc12:

conformer	shape	ΔE (kcal/mol)
1	C1-Si2-C5-O6 57°; Si2-C5-O6-C7 179°; C5-O6-C7-O8 0°; O6-C7-C9-C10 -178°; C10-C11-C12-O13 -177°	0.00
2	C1-Si2-C5-O6 60°; Si2-C5-O6-C7 -173°; C5-O6-C7-O8 0°; O6-C7-C9-C10 176°; C10-C11-C12-O13 -171°	0.36
3	C1-Si2-C5-O6 176°; Si2-C5-O6-C7 -98°; C5-O6-C7-O8 -5°; O6-C7-C9-C10 165°; C10-C11-C12-O13 179°	0.51
4	C1-Si2-C5-O6 55°; Si2-C5-O6-C7 -97°; C5-O6-C7-O8 -5°; O6-C7-C9-C10 162°; C10-C11-C12-O13 9°	0.62
5	C1-Si2-C5-O6 -179°; Si2-C5-O6-C7 -178°; C5-O6-C7-O8 1°; O6-C7-C9-C10 13°; C10-C11-C12-O13 -167°	0.79